A relaxed molecule: computed positions (bohr); atoms in the order of the SMILES, hydrogens last

CSCO/C=C\C=O

Bonds of each atom but hydrogen, with their lengths:
C1: S2 3.405, H9 2.053, H10 2.053, H11 2.055
S2: C1 3.405, C3 3.387
C3: S2 3.387, O4 2.689, H12 2.053, H13 2.060
O4: C3 2.689, C5 2.552
C5: O4 2.552, C6 2.534, H14 2.049
C6: C5 2.534, C7 2.758, H15 2.039
C7: C6 2.758, O8 2.295, H16 2.081
O8: C7 2.295

Double bonds: C5=C6, C7=O8

C5=C6 Z: O4 and C7 on the same side

Positions:
C1 0.852 1.635 -4.631
S2 3.230 2.168 -2.253
C3 3.017 -0.809 -0.651
O4 0.641 -1.265 0.523
C5 0.089 0.270 2.486
C6 -2.087 0.094 3.772
C7 -4.064 -1.731 3.164
O8 -6.036 -1.883 4.328
H9 -0.959 1.228 -3.754
H10 0.701 3.367 -5.723
H11 1.402 0.095 -5.875
H12 3.259 -2.357 -1.977
H13 4.534 -0.842 0.743
H14 1.512 1.667 2.955
H15 -2.410 1.363 5.335
H16 -3.680 -2.998 1.559